Bonds broken and formed, calculated (gas phase, 298.15 K, bond dissociation enthalpies in kJ/mol, machine-learned potential, ±2 kJ/mol):

CC=CC(=O)CC=O + hydrogen sulfide, S → O=CCC(=O)C=CCS + hydrogen, [H][H]: ΔH 61 kJ/mol
  broken: C-H in CC=CC(=O)CC=O 357, S-H in hydrogen sulfide, S 380
  formed: C-S in O=CCC(=O)C=CCS 241, H-H in hydrogen, [H][H] 435

CC=CC(=O)CCN + bromine, BrBr → NCBr + CC=CC(=O)CBr: ΔH -28 kJ/mol
  broken: C-C in CC=CC(=O)CCN 326, Br-Br in bromine, BrBr 192
  formed: C-Br in NCBr 285, C-Br in CC=CC(=O)CBr 261